**Calculated bonds broken and formed (isolated molecules, 298.15 K, bond dissociation enthalpies in kcal/mol, ±0.6 kcal/mol)**

COc1ccnc(Cc2ccccc2)n1 + N (ammonia) -> Nc1ccnc(Cc2ccccc2)n1 + CO (methanol); broken C-O in COc1ccnc(Cc2ccccc2)n1 105.9, N-H in N (ammonia) 107.2; formed C-N in Nc1ccnc(Cc2ccccc2)n1 107.1, O-H in CO (methanol) 104.7; ΔH 213.1 - 211.8 = 1.3 kcal/mol

COc1ccnc(O)n1 + CCl (chloromethane) -> C (methane) + COc1nc(O)ncc1Cl; broken H-C in COc1ccnc(O)n1 117.4, C-Cl in CCl (chloromethane) 83.6; formed H-C in C (methane) 104.7, C-Cl in COc1nc(O)ncc1Cl 97.8; ΔH 201.0 - 202.5 = -1.5 kcal/mol